# Computed bonds broken and formed (isolated molecules, 298.15 K, bond dissociation enthalpies in kJ/mol, ±2 kJ/mol)

CSc1cnc(O)cn1 + hydrogen, [H][H] → CSc1cnccn1 + water, O; broken C-O in CSc1cnc(O)cn1 476.5, H-H in hydrogen, [H][H] 435.4; formed C-H in CSc1cnccn1 455.7, O-H in water, O 496.4; ΔH 911.9 - 952.1 = -40.2 kJ/mol